# Geometry of NC(=O)[C@@H](c1cccc(CO)n1)[C@]12CCCC[C@H]1CCCN2, C17H25N3O2, calculated (isolated molecules, Å, at the energy minimum)

Rotational constants (GHz): 0.425, 0.230, 0.205

47
NC(=O)[C@@H](c1cccc(CO)n1)[C@]12CCCC[C@H]1CCCN2 C17H25N3O2
C 0.3248 0.6734 -0.1344
H -1.6184 0.3749 0.3834
N 0.3268 0.1217 2.8321
H -3.7250 -3.4477 1.8899
H -1.7071 2.4193 -0.9850
H 1.4743 -3.0197 -0.5544
H 0.6943 3.2144 -1.4150
H -0.2708 3.5244 1.4589
C -1.7019 -4.0093 0.0412
C -3.5395 -2.6615 1.1511
H 1.6278 1.8209 1.1209
N -1.3350 -1.7661 0.7794
H 2.0982 2.0740 -2.6919
C 0.4426 -2.9862 -0.2364
H -0.8272 4.4504 0.0647
C 0.8608 3.1589 -0.3364
C -0.3909 -4.0888 -0.3940
H -0.3927 0.6757 2.3805
H -2.8750 -0.9979 1.7940
H 1.6252 3.9022 -0.1012
H -0.0155 -4.9962 -0.8455
C 1.3933 1.7771 0.0527
H -2.3834 2.5657 0.6328
H 3.3872 0.8916 -2.6673
C -2.1313 -2.8198 0.6255
C 2.6848 1.4553 -0.7088
H -0.3320 1.2685 -2.0981
N -0.9274 1.1044 0.5149
H -4.2478 -2.8090 0.3323
C -1.4574 2.3950 0.0840
C 1.4117 0.0639 -2.3825
H 3.1853 0.6008 -0.2486
O -3.7532 -1.3954 1.7191
O 2.2361 -1.0365 2.4396
H 1.1928 -0.0671 -3.4435
C 0.8299 -0.6294 0.5524
H -0.6031 -0.4237 -1.7457
H -2.3803 -4.8456 -0.0548
H 1.7779 -0.8868 0.0891
H 0.5838 0.2565 3.7935
H 3.3681 2.3003 -0.5992
C -0.4417 3.4803 0.3807
C 2.4461 1.1680 -2.1898
C 1.2073 -0.5181 2.0368
C 0.1198 0.3889 -1.6357
H 1.8206 -0.8881 -2.0352
C -0.0629 -1.8336 0.3544